Calculated vibrations (gas phase, harmonic)

ONc1ccsn1, C3H4N2OS

Frequencies (harmonic, cm-1): 89, 197, 297, 367, 450, 475, 609, 678, 708, 766, 839, 848, 880, 894, 973, 1061, 1089, 1278, 1374, 1403, 1439, 1499, 1575, 3243, 3263, 3526, 3829
Zero-point energy: 201.3 kJ/mol
Entropy at 298.15 K (vibrations below 60 cm^-1 counted as 60): 334.7 J/(mol K)
Rotational constants (GHz): 6.538, 1.532, 1.266

N#Cc1ccc(CC(=O)SCOC(F)(F)F)cc1, C11H8F3NO2S

Frequencies (harmonic, cm-1): 13, 17, 20, 30, 38, 72, 107, 127, 147, 182, 218, 243, 285, 316, 377, 407, 418, 438, 441, 449, 502, 548, 554, 584, 608, 624, 655, 673, 686, 715, 778, 817, 834, 854, 870, 889, 932, 963, 976, 992, 1041, 1052, 1079, 1131, 1197, 1200, 1207, 1219, 1229, 1256, 1281, 1304, 1308, 1323, 1352, 1383, 1445, 1479, 1481, 1547, 1614, 1659, 1766, 2282, 3065, 3079, 3125, 3151, 3186, 3195, 3212, 3213
Zero-point energy: 463.3 kJ/mol
Entropy at 298.15 K (vibrations below 60 cm^-1 counted as 60): 557.7 J/(mol K)
Rotational constants (GHz): 1.036, 0.126, 0.124

C=CS(=O)(=O)CCOc1ccccc1, C10H12O3S

Frequencies (harmonic, cm-1): 30, 35, 46, 93, 102, 172, 209, 242, 253, 264, 309, 381, 419, 423, 454, 501, 514, 534, 616, 622, 627, 689, 702, 765, 776, 803, 832, 900, 906, 978, 980, 996, 998, 999, 1015, 1032, 1044, 1060, 1100, 1117, 1166, 1172, 1195, 1214, 1270, 1279, 1285, 1330, 1337, 1359, 1375, 1421, 1426, 1439, 1492, 1516, 1536, 1639, 1653, 1657, 3025, 3070, 3083, 3138, 3157, 3186, 3193, 3203, 3212, 3221, 3222, 3258
Zero-point energy: 539.9 kJ/mol
Entropy at 298.15 K (vibrations below 60 cm^-1 counted as 60): 482.9 J/(mol K)
Rotational constants (GHz): 1.510, 0.299, 0.271

C#COc1nnn(CO)c1C, C6H7N3O2

Frequencies (harmonic, cm-1): 23, 66, 100, 107, 117, 216, 225, 267, 320, 387, 393, 412, 473, 551, 552, 616, 645, 689, 710, 773, 801, 978, 1000, 1069, 1071, 1100, 1169, 1187, 1240, 1294, 1336, 1394, 1402, 1428, 1441, 1490, 1496, 1506, 1541, 1662, 2240, 3047, 3087, 3116, 3148, 3154, 3482, 3827
Zero-point energy: 349.0 kJ/mol
Entropy at 298.15 K (vibrations below 60 cm^-1 counted as 60): 434.7 J/(mol K)
Rotational constants (GHz): 2.818, 0.655, 0.562

CN(C)COC(=O)c1n[nH]nc1CC(F)(F)CN, C9H15F2N5O2

Frequencies (harmonic, cm-1): 14, 27, 47, 54, 67, 103, 105, 149, 161, 170, 216, 228, 237, 244, 268, 281, 301, 325, 361, 395, 397, 418, 450, 452, 497, 546, 571, 589, 593, 692, 724, 782, 792, 823, 832, 849, 868, 893, 921, 932, 1003, 1041, 1075, 1078, 1106, 1118, 1126, 1142, 1154, 1186, 1196, 1205, 1234, 1241, 1271, 1307, 1321, 1364, 1364, 1367, 1372, 1403, 1410, 1415, 1447, 1464, 1471, 1475, 1485, 1490, 1503, 1510, 1515, 1532, 1542, 1560, 1673, 1752, 2998, 3000, 3059, 3085, 3087, 3088, 3089, 3110, 3127, 3130, 3151, 3152, 3520, 3612, 3666
Zero-point energy: 694.8 kJ/mol
Entropy at 298.15 K (vibrations below 60 cm^-1 counted as 60): 575.5 J/(mol K)
Rotational constants (GHz): 0.744, 0.220, 0.186

C[Si](C)(C)[C@@H]1C[C@H](Cl)CN[C@@H]1S, C8H18ClNSSi

Frequencies (harmonic, cm-1): 43, 78, 94, 102, 149, 156, 166, 174, 181, 197, 213, 219, 222, 236, 253, 308, 336, 369, 418, 439, 499, 533, 630, 640, 680, 700, 702, 720, 756, 766, 776, 851, 856, 865, 870, 895, 916, 941, 974, 992, 1089, 1115, 1149, 1164, 1177, 1207, 1244, 1279, 1287, 1287, 1294, 1295, 1317, 1339, 1360, 1379, 1406, 1458, 1462, 1464, 1469, 1474, 1480, 1493, 1494, 1516, 2710, 2981, 2984, 3026, 3026, 3028, 3036, 3076, 3083, 3101, 3103, 3106, 3108, 3110, 3112, 3116, 3129, 3536
Zero-point energy: 657.8 kJ/mol
Entropy at 298.15 K (vibrations below 60 cm^-1 counted as 60): 524.0 J/(mol K)
Rotational constants (GHz): 0.840, 0.417, 0.339